Tautomeric equilibria (computed, isolated molecules, 298.15 K, machine-learned potential, ±2 kJ/mol):

tautomer A: tautomer B, ΔH (A to B) (kJ/mol), ΔG (A to B) (kJ/mol)
O=C(NCF)OCC(F)(F)F: OC(=NCF)OCC(F)(F)F, 80, 81